Calculated bonds broken and formed (isolated molecules, 298.15 K, bond dissociation enthalpies in kJ/mol, from a machine-learned potential, ±2 kJ/mol)

CCc1nc(O)cs1 + BrBr → Br + Oc1csc(CCBr)n1; broken H-C in CCc1nc(O)cs1 429, Br-Br in BrBr 192; formed H-Br in Br 365, C-Br in Oc1csc(CCBr)n1 301; ΔH 621 - 666 = -45 kJ/mol